Enthalpies of homolysis (computed, gas phase, 298.15 K, ±0.5 kcal/mol)

CC(=N)OCc1ccc(C(F)(F)F)cc1:

bond: radicals formed | enthalpy of homolysis (kcal/mol)
- C-C: [CH3] + N=[C]OCc1ccc(C(F)(F)F)cc1 | 95.4
- C-O: C[C]=N + [O]Cc1ccc(C(F)(F)F)cc1 | 98.0
- C-O: CC(=N)[O] + [CH2]c1ccc(C(F)(F)F)cc1 | 66.9
- C-C: [CH2]OC(C)=N + FC(F)(F)c1cc[c]cc1 | 101.9
- C-C: CC(=N)OCc1cc[c]cc1 + F[C](F)F | 110.8
- C-F: CC(=N)OCc1ccc([C](F)F)cc1 + [F] | 119.4
- C-H: [CH2]C(=N)OCc1ccc(C(F)(F)F)cc1 + [H] | 96.2
- N-H: CC(=[N])OCc1ccc(C(F)(F)F)cc1 + [H] | 98.5
- C-H: CC(=N)O[CH]c1ccc(C(F)(F)F)cc1 + [H] | 85.1
- C-H: CC(=N)OCc1[c]cc(C(F)(F)F)cc1 + [H] | 113.4
- C-H: CC(=N)OCc1c[c]c(C(F)(F)F)cc1 + [H] | 114.1

COCCOP(=O)(O)OC:

- C-O: [CH3] + COP(=O)(O)OCC[O] | 85.0
- C-O: C[O] + [CH2]COP(=O)(O)OC | 88.3
- C-C: [CH2]OC + [CH2]OP(=O)(O)OC | 89.2
- C-O: [CH2]COC + COP([O])(=O)O | 95.0
- O-P: COCC[O] + CO[P](=O)O | 115.0
- O-P: COCCO[P](=O)OC + [OH] | 125.6
- O-P: COCCO[P](=O)O + C[O] | 112.7
- C-O: COCCOP([O])(=O)O + [CH3] | 90.8
- C-H: [CH2]OCCOP(=O)(O)OC + [H] | 97.0
- C-H: CO[CH]COP(=O)(O)OC + [H] | 96.4
- C-H: COC[CH]OP(=O)(O)OC + [H] | 99.2
- O-H: COCCOP([O])(=O)OC + [H] | 116.8
- C-H: [CH2]OP(=O)(O)OCCOC + [H] | 99.0

FC1=CCCC1:

- C-F: [F] + [C]1=CCCC1 | 127.9
- C-H: FC1=[C]CCC1 + [H] | 116.5
- C-H: FC1=C[CH]CC1 + [H] | 85.8
- C-H: FC1=CC[CH]C1 + [H] | 96.9
- C-H: FC1=CCC[CH]1 + [H] | 85.1